Electron affinities of radicals, calculated (isolated molecules, 298.15 K, ±3 kJ/mol)

| radical | anion | electron affinity (kJ/mol) |
| --- | --- | --- |
| CC#CC[C](C(=O)O)c1ccc(C(F)(F)F)cc1 | CC#CC[C-](C(=O)O)c1ccc(C(F)(F)F)cc1 | 247 |
| CC#CCC(C([O])=O)c1ccc(C(F)(F)F)cc1 | CC#CCC(C(=O)[O-])c1ccc(C(F)(F)F)cc1 | 383 |